**Computed conformers of C=C(C)[C@H]1C(=O)OC[C@H]1[C@H]1CO1 (isolated molecules, atoms numbered as in the SMILES, hydrogens last, from a machine-learned potential, ±0.004 eV)**

conformer: shape, relative energy (eV)
- 1: C1-C2-C4-C5 -13°; C8-C9-C10-C11 -140°, 0.000
- 2: C1-C2-C4-C5 136°; C8-C9-C10-C11 -144°, 0.032
- 3: C1-C2-C4-C5 134°; C8-C9-C10-C11 -33°, 0.033
- 4: C1-C2-C4-C5 145°; C8-C9-C10-C11 -39°, 0.059